Relaxed molecules, calculated positions (Å). Atoms in the order of the SMILES, hydrogens last

19
C8H10S
C -1.139 -1.852 2.229
C -0.313 -0.805 1.488
C -1.145 0.376 1.094
C -1.002 1.144 0.003
C 0.035 1.023 -1.014
C 1.322 0.545 -0.930
C 2.023 0.610 -2.162
C 1.266 1.139 -3.169
S -0.296 1.562 -2.620
H -1.945 -2.223 1.598
H -0.523 -2.698 2.527
H -1.586 -1.427 3.128
H 0.512 -0.478 2.129
H 0.142 -1.245 0.601
H -1.968 0.619 1.759
H -1.729 1.931 -0.160
H 1.761 0.195 -0.010
H 3.044 0.285 -2.294
H 1.543 1.299 -4.196

Bonds of each atom but hydrogen, with their lengths:
C1: C2 1.526, H10 1.089, H11 1.088, H12 1.090
C2: C1 1.526, C3 1.497, H13 1.095, H14 1.090
C3: C2 1.497, C4 1.342, H15 1.086
C4: C3 1.342, C5 1.457, H16 1.084
C5: C4 1.457, C6 1.375, S9 1.726
C6: C5 1.375, C7 1.419, H17 1.078
C7: C6 1.419, C8 1.366, H18 1.080
C8: C7 1.366, S9 1.709, H19 1.076
S9: C5 1.726, C8 1.709

Double bond: C3=C4
Aromatic bonds: C5:C6, C5:S9, C6:C7, C7:C8, C8:S9

C3=C4 Z: C2 and C5 on the same side

SMILES: CC/C=C\c1cccs1


29
C8H16NO2PS
C -1.786 0.453 1.749
C -1.434 -0.597 1.010
C -0.020 -0.906 0.616
N 0.128 -1.103 -0.813
C 0.116 -0.089 -1.710
C 0.041 1.228 -1.429
S 0.201 2.359 -2.725
C -1.417 3.048 -2.917
O 1.055 3.428 -2.292
O 0.502 1.639 -3.932
P 0.596 -2.463 1.445
C 2.395 -2.198 1.205
C 0.443 -1.948 3.197
H -1.049 1.167 2.094
H -2.815 0.626 2.029
H -2.185 -1.300 0.665
H 0.630 -0.077 0.916
H 0.067 -2.042 -1.167
H 0.215 -0.387 -2.746
H -0.061 1.647 -0.440
H -2.102 2.263 -3.221
H -1.724 3.497 -1.977
H -1.333 3.810 -3.689
H 2.718 -1.229 1.588
H 2.637 -2.259 0.145
H 2.942 -2.986 1.722
H -0.604 -1.930 3.493
H 0.882 -0.965 3.372
H 0.961 -2.682 3.813

Bonds of each atom but hydrogen, with their lengths:
C1: C2 1.331, H14 1.083, H15 1.080
C2: C1 1.331, C3 1.500, H16 1.085
C3: C2 1.500, N4 1.450, P11 1.868, H17 1.095
N4: C3 1.450, C5 1.354, H18 1.005
C5: N4 1.354, C6 1.349, H19 1.083
C6: C5 1.349, S7 1.728, H20 1.079
S7: C6 1.728, C8 1.769, O9 1.435, O10 1.437
C8: S7 1.769, H21 1.085, H22 1.086, H23 1.088
O9: S7 1.435
O10: S7 1.437
P11: C3 1.868, C12 1.834, C13 1.833
C12: P11 1.834, H24 1.091, H25 1.089, H26 1.090
C13: P11 1.833, H27 1.088, H28 1.091, H29 1.089

Double bonds: C1=C2, C5=C6, S7=O9, S7=O10

C3 [C@H]: H17, N4, P11 anticlockwise seen from C2
C5=C6 E: N4 and S7 on opposite sides

SMILES: C=C[C@H](N/C=C/S(C)(=O)=O)P(C)C


14
C2H6NO4P
N -1.827 -1.291 1.970
C -0.844 -0.407 1.518
C -0.792 0.111 0.294
O 0.278 0.943 -0.051
P 1.099 0.574 -1.344
O 0.323 0.254 -2.533
O 2.065 -0.565 -0.839
O 2.066 1.813 -1.461
H -2.639 -1.339 1.378
H -2.097 -1.132 2.927
H -0.049 -0.193 2.218
H -1.526 -0.042 -0.485
H 2.234 -1.206 -1.535
H 1.711 2.477 -2.058

Bonds of each atom but hydrogen, with their lengths:
N1: C2 1.397, H9 1.006, H10 1.007
C2: N1 1.397, C3 1.330, H11 1.081
C3: C2 1.330, O4 1.399, H12 1.081
O4: C3 1.399, P5 1.575
P5: O4 1.575, O6 1.455, O7 1.577, O8 1.576
O6: P5 1.455
O7: P5 1.577, H13 0.961
O8: P5 1.576, H14 0.961

Double bonds: C2=C3, P5=O6

C2=C3 E: N1 and O4 on opposite sides

SMILES: N/C=C/OP(=O)(O)O


16
C5H9NO
C 1.151 1.654 1.145
C 0.943 0.421 0.669
C -0.230 0.044 -0.131
C -1.257 1.104 -0.464
O -2.297 0.590 -1.246
N -0.472 -1.125 -0.583
C 0.449 -2.220 -0.319
H 2.031 1.881 1.728
H 0.455 2.462 0.969
H 1.670 -0.352 0.876
H -1.655 1.514 0.470
H -0.760 1.923 -0.993
H -2.079 -0.350 -1.355
H 0.558 -2.402 0.751
H 1.436 -2.023 -0.739
H 0.056 -3.122 -0.779

Bonds of each atom but hydrogen, with their lengths:
C1: C2 1.338, H8 1.080, H9 1.081
C2: C1 1.338, C3 1.469, H10 1.081
C3: C2 1.469, C4 1.513, N6 1.276
C4: C3 1.513, O5 1.399, H11 1.095, H12 1.094
O5: C4 1.399, H13 0.971
N6: C3 1.276, C7 1.455
C7: N6 1.455, H14 1.091, H15 1.091, H16 1.086

Double bonds: C1=C2, C3=N6

C3=N6 E: C4 and C7 on opposite sides

SMILES: C=C/C(CO)=N\C


16
C6H7NO2
O -2.150 1.361 1.231
C -1.003 1.009 1.393
O -0.305 1.267 2.522
N -0.285 0.317 0.467
C 1.040 -0.073 0.679
C 1.730 -0.756 -0.243
C 1.097 -1.110 -1.503
C -0.166 -0.750 -1.752
C -1.004 0.028 -0.784
H -0.920 1.750 3.085
H 1.449 0.217 1.631
H 2.750 -1.034 -0.036
H 1.658 -1.670 -2.237
H -0.646 -1.010 -2.685
H -1.920 -0.517 -0.541
H -1.328 0.973 -1.227

Bonds of each atom but hydrogen, with their lengths:
O1: C2 1.211
C2: O1 1.211, O3 1.352, N4 1.361
O3: C2 1.352, H10 0.964
N4: C2 1.361, C5 1.397, C9 1.472
C5: N4 1.397, C6 1.339, H11 1.076
C6: C5 1.339, C7 1.454, H12 1.077
C7: C6 1.454, C8 1.337, H13 1.080
C8: C7 1.337, C9 1.498, H14 1.081
C9: N4 1.472, C8 1.498, H15 1.093, H16 1.093

Double bonds: O1=C2, C5=C6, C7=C8

SMILES: O=C(O)N1C=CC=CC1


31
C10H19NO
C 0.408 1.538 -3.072
N -0.327 0.645 -2.195
C -1.219 1.428 -1.358
C 0.572 -0.288 -1.500
C -0.132 -1.572 -1.047
C -0.766 -1.534 0.340
C 0.215 -1.039 1.403
C -0.469 -1.066 2.745
C -0.313 -0.050 3.785
O -1.488 -0.083 2.967
C 0.762 0.330 1.015
C 1.426 0.300 -0.361
H 1.034 0.959 -3.751
H 1.050 2.252 -2.532
H -0.298 2.116 -3.666
H -1.800 0.788 -0.703
H -1.914 1.966 -2.003
H -0.693 2.173 -0.744
H 1.270 -0.593 -2.284
H -0.870 -1.843 -1.802
H 0.623 -2.365 -1.040
H -1.113 -2.537 0.601
H -1.646 -0.892 0.361
H 1.053 -1.747 1.457
H -0.768 -2.058 3.073
H 0.331 0.801 3.616
H -0.475 -0.323 4.821
H 1.504 0.656 1.746
H -0.055 1.052 1.044
H 1.764 1.302 -0.634
H 2.329 -0.314 -0.284

Bonds of each atom but hydrogen, with their lengths:
C1: N2 1.451, H13 1.090, H14 1.102, H15 1.089
N2: C1 1.451, C3 1.452, C4 1.470
C3: N2 1.452, H16 1.085, H17 1.090, H18 1.099
C4: N2 1.470, C5 1.533, C12 1.540, H19 1.093
C5: C4 1.533, C6 1.526, H20 1.090, H21 1.095
C6: C5 1.526, C7 1.529, H22 1.093, H23 1.089
C7: C6 1.529, C8 1.507, C11 1.524, H24 1.098
C8: C7 1.507, C9 1.462, O10 1.433, H25 1.087
C9: C8 1.462, O10 1.432, H26 1.081, H27 1.084
O10: C8 1.433, C9 1.432
C11: C7 1.524, C12 1.528, H28 1.091, H29 1.091
C12: C4 1.540, C11 1.528, H30 1.092, H31 1.095

C7 [C@H]: H24, C8, C11 anticlockwise seen from C6

SMILES: CN(C)[C@@H]1CC[C@H]([C@H]2CO2)CC1


23
C8H12O3
C -2.787 -0.655 0.250
C -2.038 -1.741 0.436
C -0.895 -1.811 1.399
C 0.416 -2.171 0.721
O 0.689 -1.323 -0.410
C 1.087 -0.079 -0.122
O 1.273 0.333 0.995
C 1.275 0.715 -1.391
C 1.791 2.119 -1.131
C 0.851 3.081 -0.459
O 2.908 2.431 -1.476
H -3.605 -0.647 -0.455
H -2.604 0.251 0.814
H -2.244 -2.634 -0.145
H -1.085 -2.584 2.148
H -0.789 -0.864 1.925
H 0.375 -3.170 0.295
H 1.244 -2.106 1.424
H 0.311 0.749 -1.902
H 1.979 0.190 -2.032
H 1.322 4.055 -0.375
H 0.596 2.699 0.528
H -0.071 3.161 -1.036

Bonds of each atom but hydrogen, with their lengths:
C1: C2 1.332, H12 1.080, H13 1.083
C2: C1 1.332, C3 1.496, H14 1.085
C3: C2 1.496, C4 1.519, H15 1.093, H16 1.088
C4: C3 1.519, O5 1.440, H17 1.087, H18 1.088
O5: C4 1.440, C6 1.337
C6: O5 1.337, O7 1.205, C8 1.509
O7: C6 1.205
C8: C6 1.509, C9 1.518, H19 1.092, H20 1.087
C9: C8 1.518, C10 1.504, O11 1.210
C10: C9 1.504, H21 1.085, H22 1.089, H23 1.091
O11: C9 1.210

Double bonds: C1=C2, C6=O7, C9=O11

SMILES: C=CCCOC(=O)CC(C)=O


21
C6H12ClOP
C -0.580 -2.616 0.967
C 0.141 -2.135 -0.260
O -0.089 -2.562 -1.368
C 1.176 -1.025 -0.093
Cl 2.559 -1.697 0.840
C 0.640 0.218 0.591
P -0.882 0.882 -0.238
C -0.933 2.505 0.615
C -0.154 1.400 -1.841
H -1.028 -3.583 0.764
H 0.088 -2.675 1.825
H -1.371 -1.900 1.195
H 1.570 -0.802 -1.081
H 0.378 -0.016 1.625
H 1.424 0.978 0.611
H -1.721 3.116 0.175
H -1.173 2.358 1.668
H 0.016 3.038 0.537
H 0.774 1.959 -1.707
H 0.035 0.525 -2.461
H -0.872 2.028 -2.365

Bonds of each atom but hydrogen, with their lengths:
C1: C2 1.502, H10 1.085, H11 1.089, H12 1.091
C2: C1 1.502, O3 1.210, C4 1.527
O3: C2 1.210
C4: C2 1.527, Cl5 1.799, C6 1.517, H13 1.087
Cl5: C4 1.799
C6: C4 1.517, P7 1.856, H14 1.092, H15 1.092
P7: C6 1.856, C8 1.834, C9 1.835
C8: P7 1.834, H16 1.090, H17 1.090, H18 1.091
C9: P7 1.835, H19 1.092, H20 1.089, H21 1.088

Double bond: C2=O3

C4 [C@H]: H13, Cl5, C6 anticlockwise seen from C2

SMILES: CC(=O)[C@H](Cl)CP(C)C